## Conformers, computed (isolated molecules, atoms numbered as in the SMILES, hydrogens last, ±0.4 kJ/mol)

### C/C(=C\C1CC1)CC(=O)O

conformer: shape | relative energy (kJ/mol)
1: C2-C3-C4-C5 -145°; C1-C2-C7-C8 -68°; C2-C7-C8-O9 -4°; C7-C8-O10-H22 179° | 0.00
2: C2-C3-C4-C5 128°; C1-C2-C7-C8 -68°; C2-C7-C8-O9 -6°; C7-C8-O10-H22 179° | 5.44
3: C2-C3-C4-C5 80°; C1-C2-C7-C8 67°; C2-C7-C8-O9 4°; C7-C8-O10-H22 -179° | 6.27
4: C2-C3-C4-C5 137°; C1-C2-C7-C8 -71°; C2-C7-C8-O9 84°; C7-C8-O10-H22 177° | 7.42
5: C2-C3-C4-C5 -150°; C1-C2-C7-C8 -69°; C2-C7-C8-O9 84°; C7-C8-O10-H22 177° | 7.76

### CC(=O)CCC(=N)Cc1ccccc1

1: C1-C2-C4-C5 -152°; C2-C4-C5-C6 66°; C4-C5-C6-N7 8°; C5-C6-C8-C9 -57°; C6-C8-C9-C10 -63° | 0.00
2: C1-C2-C4-C5 151°; C2-C4-C5-C6 -66°; C4-C5-C6-N7 -10°; C5-C6-C8-C9 54°; C6-C8-C9-C10 -112° | 0.09
3: C1-C2-C4-C5 162°; C2-C4-C5-C6 -68°; C4-C5-C6-N7 92°; C5-C6-C8-C9 70°; C6-C8-C9-C10 -115° | 4.85
4: C1-C2-C4-C5 -161°; C2-C4-C5-C6 69°; C4-C5-C6-N7 -88°; C5-C6-C8-C9 -67°; C6-C8-C9-C10 110° | 4.92

### CC[C@H](CCl)[C@](C)(C=O)c1nonc1C

1: C1-C2-C3-C4 -60°; C2-C3-C4-Cl5 -56°; C2-C3-C6-C7 47°; C3-C6-C8-O9 -14°; C3-C6-C10-N11 -129° | 0.00
2: C1-C2-C3-C4 -57°; C2-C3-C4-Cl5 -48°; C2-C3-C6-C7 67°; C3-C6-C8-O9 138°; C3-C6-C10-N11 12° | 0.50
3: C1-C2-C3-C4 -52°; C2-C3-C4-Cl5 -51°; C2-C3-C6-C7 -55°; C3-C6-C8-O9 11°; C3-C6-C10-N11 -88° | 2.32
4: C1-C2-C3-C4 -61°; C2-C3-C4-Cl5 -59°; C2-C3-C6-C7 46°; C3-C6-C8-O9 117°; C3-C6-C10-N11 65° | 2.58
5: C1-C2-C3-C4 -167°; C2-C3-C4-Cl5 -65°; C2-C3-C6-C7 41°; C3-C6-C8-O9 132°; C3-C6-C10-N11 62° | 7.33

### NC[C@H]1C[C@@H]1[C@@H](O)c1ccccc1

1: H14-N1-C2-C3 177°; N1-C2-C3-C4 -158°; C4-C5-C6-O7 78°; C5-C6-O7-H23 -42°; C5-C6-C8-C9 -98° | 0.00
2: H14-N1-C2-C3 52°; N1-C2-C3-C4 -149°; C4-C5-C6-O7 84°; C5-C6-O7-H23 -43°; C5-C6-C8-C9 91° | 1.19
3: H14-N1-C2-C3 49°; N1-C2-C3-C4 -151°; C4-C5-C6-O7 -155°; C5-C6-O7-H23 -175°; C5-C6-C8-C9 90° | 2.83
4: H14-N1-C2-C3 -63°; N1-C2-C3-C4 85°; C4-C5-C6-O7 79°; C5-C6-O7-H23 -42°; C5-C6-C8-C9 -92° | 3.64
5: H14-N1-C2-C3 63°; N1-C2-C3-C4 83°; C4-C5-C6-O7 83°; C5-C6-O7-H23 172°; C5-C6-C8-C9 -76° | 4.68

### CC#C/C=C/C=N\C=O

1: C4-C5-C6-N7 -177°; C6-N7-C8-O9 -67° | 0.00
2: C4-C5-C6-N7 29°; C6-N7-C8-O9 -97° | 13.22
3: C4-C5-C6-N7 -30°; C6-N7-C8-O9 95° | 13.27

### CC#C/C=C\C=N/C=O

1: C4-C5-C6-N7 -178°; C6-N7-C8-O9 -69° | 0.00
2: C4-C5-C6-N7 -46°; C6-N7-C8-O9 -69° | 14.62